**Isomers (computed, isolated molecules, 298.15 K)**

C12H12F3N3O2 (±4 kJ/mol):

| isomer | relative enthalpy (kJ/mol) |
| --- | --- |
| Cc1cnccc1C[C@@H](Cc1cnon1)OC(F)(F)F | 221 |
| O[C@@H](COc1ncn[nH]1)Cc1cccc(C(F)(F)F)c1 | 42 |
| NCn1ccnc1Oc1cc(CO)cc(C(F)(F)F)c1 | 72 |
| NCc1c(CCO)ccc2c(OC(F)(F)F)ncnc12 | 0 |

C11H14O2S (±1 kJ/mol):

| isomer | relative enthalpy (kJ/mol) |
| --- | --- |
| C=C[C@@H](O/C=C/COC)c1cccs1 | 0 |
| C=C[C@@H](O/C=C\COC)c1cccs1 | 4 |

C10H6F3N3O3 (±3 kJ/mol):

| isomer | relative enthalpy (kJ/mol) |
| --- | --- |
| Cc1cc(OC(F)(F)F)c([N+](=O)[O-])c2nnccc12 | 380 |
| O=C(OC(F)(F)F)[C@@H](O)c1ccnc2ncncc12 | 0 |

C9H13NO4 (±1 kJ/mol):

| isomer | relative enthalpy (kJ/mol) |
| --- | --- |
| C=C[C@@H](CC(=O)O)C[C@@H](C=C)[N+](=O)[O-] | 1 |
| C=C[C@@H](CC(=O)O)C[C@H](C=C)[N+](=O)[O-] | 0 |

C16H20FN2OP (±1.3 kJ/mol):

| isomer | relative enthalpy (kJ/mol) |
| --- | --- |
| CC(=O)Nc1ccc([C@@H](C#C[C@@H]2C[C@H]2F)P(C)C)c(N)c1 | 2 |
| CC(=O)Nc1ccc([C@@H](C#C[C@@H]2C[C@@H]2F)P(C)C)c(N)c1 | 4 |
| CC(=O)Nc1ccc([C@@H](C#C[C@H]2C[C@@H]2F)P(C)C)c(N)c1 | 2 |
| CC(=O)Nc1ccc([C@@H](C#C[C@H]2C[C@H]2F)P(C)C)c(N)c1 | 0 |

C9H13NO5 (±3 kJ/mol):

| isomer | relative enthalpy (kJ/mol) |
| --- | --- |
| C=C[C@@H](OC(=O)CNC(C)=O)C(=O)OC | 80 |
| COC(=O)N1CC[C@@H](OC(C)=O)CC1=O | 0 |